# Conformers of CN(CS(=O)(=O)[C@@H]1CCCCCO1)c1nn[nH]n1 (computed, gas phase, atoms numbered as in the SMILES, hydrogens last, machine-learned potential, ±0.004 eV)

| conformer | shape | relative energy (eV) |
| --- | --- | --- |
| 1 | C1-N2-C3-S4 75°; N2-C3-S4-O5 -131°; C3-S4-C7-C8 -177°; C1-N2-C14-N15 -163° | 0.000 |
| 2 | C1-N2-C3-S4 -65°; N2-C3-S4-O5 -33°; C3-S4-C7-C8 176°; C1-N2-C14-N15 169° | 0.027 |
| 3 | C1-N2-C3-S4 60°; N2-C3-S4-O5 -64°; C3-S4-C7-C8 176°; C1-N2-C14-N15 172° | 0.057 |
| 4 | C1-N2-C3-S4 -64°; N2-C3-S4-O5 -34°; C3-S4-C7-C8 179°; C1-N2-C14-N15 -16° | 0.079 |
| 5 | C1-N2-C3-S4 62°; N2-C3-S4-O5 -178°; C3-S4-C7-C8 65°; C1-N2-C14-N15 -177° | 0.091 |